Geometry, computed (isolated molecules, Å, at the energy minimum)

35
C14H19NO
H -0.7165 4.4837 0.2783
C -0.3914 0.5097 1.5028
C 1.1907 -1.4500 1.2871
C 0.2636 1.8921 -1.4487
H 0.8146 -6.0169 -1.9352
H 1.8574 -1.0017 2.0127
N -0.7703 2.7089 -0.8311
H 0.4471 3.7497 2.1553
H -1.9174 2.8187 -2.5642
H -0.6766 1.4994 3.4687
H 1.0217 2.5151 -1.9418
H -1.7427 -0.9418 -0.2943
C -1.4873 3.4891 -1.8224
H 0.6494 0.2452 3.4473
H -1.1481 -3.0938 -1.3016
H -0.1944 1.2459 -2.1963
C 0.2448 3.0086 1.3919
H 2.4634 -3.1599 0.9939
H 0.7506 1.2627 -0.7136
O 1.1392 -4.4647 -0.7086
C -0.0015 -0.8037 0.9368
C -0.8183 -1.4236 -0.0016
H -0.8351 4.2040 -2.3426
H 1.6548 1.3173 1.4577
C 0.3107 -5.0956 -1.6629
H -2.2983 4.0365 -1.3477
C 0.0339 0.9326 2.8850
C -0.4808 -2.6482 -0.5801
C 0.7069 -3.2709 -0.2154
C 0.6337 1.6079 1.6843
C 1.5432 -2.6625 0.7223
H -1.3622 0.8620 1.1814
C -0.4006 3.4456 0.2976
H -0.6703 -5.3278 -1.2441
H 0.1860 -4.4736 -2.5512
SMILES: COc1ccc([C@H]2C[C@@H]2/C=C\N(C)C)cc1

21
C7H9BrFNO2
C -0.1907 1.8130 1.7861
C 1.8153 -0.4224 -0.6006
H -1.4946 0.0977 1.6079
H -0.4981 -1.4224 -2.2562
O -1.6368 -0.2671 -0.9540
F 2.3830 0.3403 -1.4965
C 1.7582 -2.0160 0.7824
Br 2.4547 -3.4496 1.7147
C -1.2899 -0.6688 -2.2610
H -0.2653 1.2674 -0.9141
H -2.1828 -1.0957 -2.7070
N 0.5818 -1.5171 0.8630
C -0.5988 0.4267 -0.2893
H -0.9597 0.1854 -2.8609
C 0.5888 -0.4494 -0.0500
H 0.6835 1.2374 2.0889
H 0.1535 2.6561 1.1857
O 2.5988 -1.4066 -0.0971
C -1.1782 0.9534 1.0118
H -2.0703 1.5256 0.7595
H -0.6524 2.2123 2.6868
SMILES: CC[C@H](OC)c1nc(Br)oc1F

42
C14H21N3O3S
H 2.5547 -2.1730 1.4244
O -2.1149 0.3960 1.1962
N -1.4709 2.1681 -3.3489
C -3.1967 -1.6022 -1.8770
C 0.2684 0.3070 1.2396
H 3.7063 2.0562 -0.2585
C -1.1361 2.8285 -2.2445
H -3.4366 -2.6196 -2.1900
H -1.6072 -1.5444 -3.2874
C -0.9966 0.0819 0.3693
H 1.1876 -0.6967 2.9168
H -2.8777 0.0006 0.7527
H 2.6136 1.5160 1.8932
C 1.5538 0.3977 0.3976
N 0.4253 -2.1475 1.5490
C 3.9678 1.1433 0.2769
C -1.7532 -1.2750 -2.2417
C 1.6617 -2.2998 0.8017
O -3.4779 -1.4495 -0.4829
H -0.6800 2.8116 -0.1506
C 0.0537 1.5711 2.0667
N -1.6337 0.8524 -3.2812
H 4.8694 1.3401 0.8545
H -3.8697 -0.9209 -2.3929
H -0.5755 1.4385 2.9612
H -3.0920 -2.1978 -0.0220
H 1.6954 -3.2900 0.3517
H -1.0647 -1.8736 -1.6445
H -1.0255 3.8972 -2.3642
C -0.9413 2.2169 -1.0122
H 1.4212 1.1771 -0.3542
H 0.3470 -2.8964 2.2246
C -1.4549 0.1958 -2.1275
O 0.5113 2.6548 1.7932
S 1.7402 -1.1357 -0.5773
H -1.0013 -0.9785 0.1422
C -1.0912 0.8438 -0.9332
H 3.1330 -0.1523 1.7762
C 0.3390 -0.8644 2.2382
H 4.1948 0.3712 -0.4566
C 2.8271 0.7138 1.1879
H -0.5738 -0.8620 2.8334
SMILES: CC[C@H]1SCNC[C@]1(C=O)[C@@H](O)c1ccnnc1CCO

42
C14H21N3O3S
C -0.5078 -2.5329 -0.7501
H 3.3157 2.8169 1.7302
S -3.0846 -0.7197 -0.8016
H -1.7642 1.3772 0.6465
H 0.4135 2.7487 -0.4174
C 0.5345 -1.2555 1.0770
C 1.1100 2.4366 0.3658
H 4.6730 -0.8990 -1.5434
H 0.5078 1.9987 1.1652
C 1.5748 0.2703 -0.9080
H 0.4655 -2.8069 -1.1547
C -1.8102 -0.7789 0.4916
H -0.7433 -3.2467 0.0457
H -0.4805 0.8610 -0.9615
O 2.5946 3.3665 2.0606
C 0.1073 -0.0449 -1.1253
C 1.8196 3.6631 0.9200
C 3.8746 -0.2729 -1.1708
H 2.4316 4.1192 0.1376
H -3.5432 -2.5635 -2.1971
H -3.1743 1.5383 2.7010
N 4.2670 0.7714 -0.4526
C -2.8498 -2.4097 -1.3735
H -4.0514 0.7078 1.4168
C 2.0409 1.3916 -0.1961
H -1.0594 0.5373 2.0129
N -1.4876 -2.5880 -1.8395
C -1.8878 0.5146 1.3037
H -0.7353 -1.0778 -2.5454
N 3.3416 1.6044 0.0177
H -3.1092 -3.0898 -0.5532
H -3.3373 -0.2160 2.7351
O -0.0007 -0.4420 -2.4710
H -1.4012 -3.4761 -2.3171
H 0.8610 -0.3105 1.5389
H 1.0725 4.3915 1.2308
C -0.4191 -1.1364 -0.1117
C 2.5394 -0.5635 -1.4330
O 0.9099 -2.3089 1.5310
H 2.2629 -1.4107 -2.0428
C -3.1924 0.6439 2.0810
H -2.0782 -1.6085 1.1565
SMILES: CC[C@H]1SCNC[C@@]1(C=O)[C@H](O)c1ccnnc1CCO